# Calculated conformers (isolated molecules, atoms numbered as in the SMILES, hydrogens last, ±0.4 kJ/mol)

## Cc1ccc(/C=N\[C@@]2(CCO)CCCCO[C@@H]2[P@@](C)CCN)cc1

conformer: shape, relative energy (kJ/mol)
1: C4-C5-C6-N7 91°; C6-N7-C8-C9 5°; N7-C8-C9-C10 178°; C8-C9-C10-O11 176°; C9-C10-O11-H35 -53°, 0.00
2: C4-C5-C6-N7 81°; C6-N7-C8-C9 135°; N7-C8-C9-C10 60°; C8-C9-C10-O11 -177°; C9-C10-O11-H35 175°, 0.58
3: C4-C5-C6-N7 46°; C6-N7-C8-C9 169°; N7-C8-C9-C10 -70°; C8-C9-C10-O11 53°; C9-C10-O11-H35 -1°; hydrogen bond O11-H···N7 1.99 Å, 8.26

## Cc1ccc(/C=N\[C@@]2(CCO)CCCCO[C@@H]2[P@](C)CCN)cc1

1: C4-C5-C6-N7 116°; C6-N7-C8-C9 -149°; N7-C8-C9-C10 -55°; C8-C9-C10-O11 -96°; C9-C10-O11-H35 82°, 0.00
2: C4-C5-C6-N7 106°; C6-N7-C8-C9 -152°; N7-C8-C9-C10 51°; C8-C9-C10-O11 66°; C9-C10-O11-H35 -180°, 0.01
3: C4-C5-C6-N7 72°; C6-N7-C8-C9 0°; N7-C8-C9-C10 75°; C8-C9-C10-O11 -168°; C9-C10-O11-H35 -54°; hydrogen bond N22-H···O16 2.27 Å, 0.09

## C#CN1C[C@@H](OC)CC1=O

1: C4-C5-O6-C7 -172°, 0.00
2: C4-C5-O6-C7 -79°, 0.11
3: C4-C5-O6-C7 -71°, 1.28
4: C4-C5-O6-C7 59°, 4.32
5: C4-C5-O6-C7 74°, 12.33

## CN[C@@](C)(COc1ccc(F)cn1)NS(=O)(=O)c1nnno1

1: C1-N2-C3-C4 62°; N2-C3-C5-O6 62°; C3-C5-O6-C7 149°; C5-O6-C7-C8 176°; N2-C3-N14-S15 153°, 0.00
2: C1-N2-C3-C4 -79°; N2-C3-C5-O6 57°; C3-C5-O6-C7 -178°; C5-O6-C7-C8 180°; N2-C3-N14-S15 -173°, 3.19
3: C1-N2-C3-C4 14°; N2-C3-C5-O6 169°; C3-C5-O6-C7 -178°; C5-O6-C7-C8 178°; N2-C3-N14-S15 12°, 5.82
4: C1-N2-C3-C4 -73°; N2-C3-C5-O6 55°; C3-C5-O6-C7 178°; C5-O6-C7-C8 180°; N2-C3-N14-S15 -58°; hydrogen bond N2-H···O17 2.13 Å, 5.88
5: C1-N2-C3-C4 40°; N2-C3-C5-O6 57°; C3-C5-O6-C7 177°; C5-O6-C7-C8 -175°; N2-C3-N14-S15 169°, 8.97

## Cl[C@@H]1CS[C@H]2CCC[C@@]12NCN1CCCC[C@@H]1Br

1: C8-C9-N10-C11 45°; C9-N10-C11-N12 56°; N10-C11-N12-C13 -156°; C11 on N12 equatorial; Br18 on C17 axial, 0.00
2: C8-C9-N10-C11 -66°; C9-N10-C11-N12 -94°; N10-C11-N12-C13 -58°, 20.66
3: C8-C9-N10-C11 179°; C9-N10-C11-N12 166°; N10-C11-N12-C13 -62°, 27.86
4: C8-C9-N10-C11 -162°; C9-N10-C11-N12 -79°; N10-C11-N12-C13 -71°, 31.47
5: C8-C9-N10-C11 -40°; C9-N10-C11-N12 87°; N10-C11-N12-C13 -167°, 31.83

## FC(F)(F)NNc1cc[nH]n1

1: F1-C2-N5-N6 67°; C2-N5-N6-C7 -91°; N5-N6-C7-C8 -35°, 0.00
2: F1-C2-N5-N6 -55°; C2-N5-N6-C7 -145°; N5-N6-C7-C8 40°, 0.87
3: F1-C2-N5-N6 66°; C2-N5-N6-C7 71°; N5-N6-C7-C8 -153°, 9.56
4: F1-C2-N5-N6 -172°; C2-N5-N6-C7 -94°; N5-N6-C7-C8 160°, 12.12